Bond strengths of CC(=O)ON1CC(C(N)=O)CC1=O (calculated, gas phase, 298.15 K, from a machine-learned potential, ±2 kJ/mol)

| bond | radicals formed | bond dissociation enthalpy (kJ/mol) |
| --- | --- | --- |
| N-H | CC(=O)ON1CC(C([NH])=O)CC1=O + [H] | 475 |
| C-N | CC(=O)ON1CC([C]=O)CC1=O + [NH2] | 430 |
| C-H | [CH2]C(=O)ON1CC(C(N)=O)CC1=O + [H] | 414 |
| C-C | [CH3] + NC(=O)C1CC(=O)N(O[C]=O)C1 | 409 |
| C-H | CC(=O)ON1CC(C(N)=O)[CH]C1=O + [H] | 400 |
| C-H | CC(=O)ON1[CH]C(C(N)=O)CC1=O + [H] | 393 |
| C-H | CC(=O)ON1C[C](C(N)=O)CC1=O + [H] | 390 |
| C-C | CC(=O)ON1C[CH]CC1=O + N[C]=O | 362 |
| C-O | C[C]=O + NC(=O)C1CC(=O)N([O])C1 | 300 |
| N-O | CC([O])=O + NC(=O)C1C[N]C(=O)C1 | 253 |